# Bond dissociation enthalpy by substituent (calculated, gas phase, 298.15 K, ±1.9 kJ/mol)

| substituent | molecule | product | bond dissociation enthalpy (kJ/mol) |
| --- | --- | --- | --- |
| H | O=CCC(=O)C(=O)O | [CH2]C=O + O=[C]C(=O)O | 328 |
| carboxy | O=C(O)C(=O)CC(=O)C(=O)O | O=[C]C(=O)O + [CH2]C(=O)C(=O)O | 330 |
| propynyl | CC#CC(=O)CC(=O)C(=O)O | [CH2]C(=O)C#CC + O=[C]C(=O)O | 334 |
| methyl | CC(=O)CC(=O)C(=O)O | [CH2]C(C)=O + O=[C]C(=O)O | 339 |
| hydroxy | O=C(O)CC(=O)C(=O)O | [CH2]C(=O)O + O=[C]C(=O)O | 340 |

| substituent | molecule | product | bond dissociation enthalpy (kJ/mol) |
| --- | --- | --- | --- |
| chloro | CC=C=CCl | [CH2]C=C=CCl + [H] | 370 |
| fluoro | CC=C=CF | [CH2]C=C=CF + [H] | 370 |
| tert-butyl | CC=C=CC(C)(C)C | [CH2]C=C=CC(C)(C)C + [H] | 371 |
| phenyl | CC=C=Cc1ccccc1 | [CH2]C=C=Cc1ccccc1 + [H] | 373 |
| nitro | CC=C=C[N+](=O)[O-] | [CH2]C=C=C[N+](=O)[O-] + [H] | 374 |

| substituent | molecule | product | bond dissociation enthalpy (kJ/mol) |
| --- | --- | --- | --- |
| formyl | O=CCCc1cccc(F)c1 | O=CCCc1[c]c(F)ccc1 + [H] | 480 |
| methylthio | CSCCc1cccc(F)c1 | CSCCc1[c]c(F)ccc1 + [H] | 481 |
| vinyl | C=CCCc1cccc(F)c1 | C=CCCc1[c]c(F)ccc1 + [H] | 481 |
| dimethylamino | CN(C)CCc1cccc(F)c1 | CN(C)CCc1[c]c(F)ccc1 + [H] | 482 |
| trifluoromethyl | Fc1cccc(CCC(F)(F)F)c1 | Fc1[c]c(CCC(F)(F)F)ccc1 + [H] | 482 |